**Calculated enthalpies of isomers (gas phase, 298.15 K)**

C13H16N2O4 (±1.2 kJ/mol)

isomer                                  relative enthalpy (kJ/mol)
CO[C@@H]1CNCO[C@]1(C=O)NC(=O)c1ccccc1   0
CO[C@@H]1CNCO[C@@]1(C=O)NC(=O)c1ccccc1  9

C15H21NO4S2 (±4 kJ/mol)

isomer                                                          relative enthalpy (kJ/mol)
CCO[C@@H]1[C@@H]([C@@H](C=O)c2ccccn2)[C@H](S)C[C@H]1S(C)(=O)=O  0
CS[C@@](C=O)(CC[C@@]1(S(C)(=O)=O)CCON1)c1ccccc1                 142

C5H8N2O3 (±0.8 kJ/mol)

isomer                 relative enthalpy (kJ/mol)
NC(=O)/C=C(\O)CC(N)=O  0
NC(=O)/C=C(/O)CC(N)=O  23

C8H9NO2 (±2 kJ/mol)

isomer                    relative enthalpy (kJ/mol)
CC(=O)N[C@@H]1C=CC=CC1=O  0
CN(C)C1=CC(=O)C=CC1=O     82
C#CC[C@@H](NC#CC)C(=O)O   276
C#CCN[C@@H](C#CC)C(=O)O   285

C13H18O (±1 kJ/mol)

isomer                            relative enthalpy (kJ/mol)
Cc1ccc([C@@H]2CC[C@H](CO)C2)cc1   0
Cc1ccc([C@@H]2CC[C@@H](CO)C2)cc1  1

C9H8O3S (±1 kJ/mol)

isomer                    relative enthalpy (kJ/mol)
O=C(O)CC(=O)/C=C/c1cccs1  0
O=C(O)CC(=O)/C=C\c1cccs1  19